Reaction enthalpies from bond strengths (computed, isolated molecules, 298.15 K, bond dissociation enthalpies in kcal/mol, from a machine-learned potential, ±0.5 kcal/mol):

COC1CCCC(C2CC2)C1 + CCl (chloromethane) → C (methane) + COC1CC(Cl)CC(C2CC2)C1; broken H-C in COC1CCCC(C2CC2)C1 98.8, C-Cl in CCl (chloromethane) 83.6; formed H-C in C (methane) 104.7, C-Cl in COC1CC(Cl)CC(C2CC2)C1 86.1; ΔH 182.4 - 190.8 = -8.4 kcal/mol

COC1CCCC(OC)C1 + N (ammonia) → CON + COC1CCCCC1 (methoxycyclohexane); broken O-C in COC1CCCC(OC)C1 86.2, N-H in N (ammonia) 107.2; formed O-N in CON 55.3, C-H in COC1CCCCC1 (methoxycyclohexane) 98.9; ΔH 193.4 - 154.2 = 39.2 kcal/mol